# Calculated reaction enthalpies from bond strengths (gas phase, 298.15 K, bond dissociation enthalpies in kJ/mol, ±1.9 kJ/mol)

CCCNC(=O)CC + hydrogen ([H][H]) → CCC(N)=O + propane (CCC): ΔH -56.1 kJ/mol
  broken: N-C in CCCNC(=O)CC 399.3, H-H in hydrogen ([H][H]) 435.4
  formed: N-H in CCC(N)=O 466.7, C-H in propane (CCC) 424.1

CP(C)C=CO + hydrogen fluoride (F) → OC=CF + CPC: ΔH 91.8 kJ/mol
  broken: C-P in CP(C)C=CO 373.2, F-H in hydrogen fluoride (F) 570.3
  formed: C-F in OC=CF 516.4, P-H in CPC 335.3